Reaction thermochemistry (computed, isolated molecules, 298.15 K, ±3 kJ/mol)

| reaction | type | ΔH (kJ/mol) | Gibbs energy of reaction (kJ/mol) |
| --- | --- | --- | --- |
| NCC(N)C(=O)OCS + chlorine (ClCl) -> NCC(N)(Cl)C(=O)OCS + hydrogen chloride (Cl) | chlorination of a saturated carbon | -139 | -134 |
| NCC(N)C(=O)OCS + methane (C) -> ethylamine (CCN) + NCC(=O)OCS | exchange of groups with methane | 26 | 14 |
| NCC(N)C(=O)OCS + chlorine (ClCl) -> NCC(N)C(=O)OC(S)Cl + hydrogen chloride (Cl) | chlorination of a saturated carbon | -105 | -102 |
| NCC(N)C(=O)OCS + methane (C) -> CC(=O)OCS + NCCN | exchange of groups with methane | 21 | 10 |
| C=CC(NC(=O)c1ccccc1)C(F)(F)F + chlorine (ClCl) -> C=CC(NC(=O)c1ccc(Cl)cc1)C(F)(F)F + hydrogen chloride (Cl) | chlorination of the aromatic ring | -121 | -118 |
| C=CC(NC(=O)c1ccccc1)C(F)(F)F + methane (C) -> propene (C=CC) + O=C(NCC(F)(F)F)c1ccccc1 | exchange of groups with methane | 15 | 4 |
| C=CC(NC(=O)c1ccccc1)C(F)(F)F + 1,3-butadiene (C=CC=C) -> O=C(NC(C1CC=CCC1)C(F)(F)F)c1ccccc1 | Diels-Alder reaction with 1,3-butadiene | -169 | -105 |
| C=CC(NC(=O)c1ccccc1)C(F)(F)F + nitric acid (O[N+](=O)[O-]) -> C=CC(NC(=O)c1ccccc1[N+](=O)[O-])C(F)(F)F + water (O) | nitration of the aromatic ring with nitric acid | -107 | -99 |